## Tautomeric equilibria (computed, gas phase, 298.15 K, ±1.4 to 3 kJ/mol)

tautomer A: tautomer B | ΔH (A to B) (kJ/mol) | ΔG (A to B) (kJ/mol)
- Cc1ncc(Cl)cn1: C=C1N=CC(Cl)=CN1 | 107.1 | 108.3
- O=C(Cc1ccc(F)cc1)C(O)C1CC1: OC(=Cc1ccc(F)cc1)C(O)C1CC1 | 34.2 | 35.6
- O=C(Cc1ccc(F)cc1)C(O)C1CC1: OC(Cc1ccc(F)cc1)=C(O)C1CC1 | 36.8 | 37.0
- O=C(Cc1ccc(F)cc1)C(O)C1CC1: OC(=C1CC1)C(O)Cc1ccc(F)cc1 | 83.8 | 82.0
- O=C(Cc1ccc(F)cc1)C(O)C1CC1: O=C(C(O)Cc1ccc(F)cc1)C1CC1 | -18.7 | -17.6
- CSCCc1cccc(C(C)=O)c1: C=C(O)c1cccc(CCSC)c1 | 52.1 | 53.6
- C#CCOCC=O: C#CCOC=CO | 21.5 | 20.7
- CC(=O)C(=O)COC(F)(F)F: C=C(O)C(=O)COC(F)(F)F | 22.1 | 26.5
- CC(=O)C(=O)COC(F)(F)F: CC(=O)C(O)=COC(F)(F)F | 4.6 | 6.3
- CC(=O)C(=O)COC(F)(F)F: C=C(O)C(O)=COC(F)(F)F | 59.7 | 62.2
- FC(F)(F)Oc1ccnc(Cc2ccccc2)n1: FC(F)(F)OC1=CC=NC(=Cc2ccccc2)N1 | 101.0 | 99.1
- FC(F)(F)Oc1ccnc(Cc2ccccc2)n1: FC(F)(F)OC1=NC(=Cc2ccccc2)NC=C1 | 72.2 | 70.9
- CC(=O)c1ccc(N)[nH]1: C=C(O)C1C=CC(=N)N1 | 108.7 | 114.5
- CC(=O)c1ccc(N)[nH]1: CC(=O)C1=CCC(=N)N1 | 49.1 | 48.5
- CC(=O)c1ccc(N)[nH]1: C=C(O)C1=CCC(N)=N1 | 84.0 | 88.4
- CC(=O)c1ccc(N)[nH]1: C=C(O)c1ccc(N)[nH]1 | 70.5 | 71.9
- CC(=O)Nc1cccnc1Cl: C=C(O)Nc1cccnc1Cl | 104.1 | 106.7
- CC(=O)Nc1cccnc1Cl: CC(O)=Nc1cccnc1Cl | 47.2 | 49.7
- C#CC(O)C(=O)OCC=O: C#CC(=O)C(O)OC=CO | 77.2 | 78.3
- C#CC(O)C(=O)OCC=O: C#CC(=O)C(O)OCC=O | 55.5 | 55.7
- C#CC(O)C(=O)OCC=O: C#CC(O)=C(O)OC=CO | 104.8 | 104.7
- C#CC(O)C(=O)OCC=O: C#CC(O)=C(O)OCC=O | 76.7 | 79.7
- CC(C)(C=O)CC(N)=O: CC(C)(C=O)CC(=N)O | 55.1 | 55.7
- CC(C)(C=O)CC(N)=O: CC(C)(C=O)C=C(N)O | 90.9 | 93.2
- COC(=O)C(O)C(=O)OCCc1ccccc1: COC(=O)C(O)=C(O)OCCc1ccccc1 | 60.5 | 62.9
- COC(=O)C(O)C(=O)OCCc1ccccc1: COC(O)C(=O)C(=O)OCCc1ccccc1 | 83.7 | 80.1
- COC(=O)C(O)C(=O)OCCc1ccccc1: COC(=O)C(=O)C(O)OCCc1ccccc1 | 77.7 | 76.1
- COC(=O)C(O)C(=O)OCCc1ccccc1: COC(O)=C(O)C(=O)OCCc1ccccc1 | 62.6 | 63.5